Enthalpies of isomers, calculated (isolated molecules, 298.15 K):

C8H6F3NO2 (±1 kJ/mol):

isomer	ΔH relative to the lowest isomer listed (kJ/mol)
O/N=C/c1cccc(OC(F)(F)F)c1	0.0
O/N=C\c1cccc(OC(F)(F)F)c1	9.6

C4H8ClNO (±1.4 kJ/mol):

isomer	ΔH relative to the lowest isomer listed (kJ/mol)
NC/C(O)=C/CCl	0.0
OC/C=N/CCCl	20.6
OCC/C=N/CCl	24.6
CN(/C=C\O)CCl	41.4
N/C=C\OCCCl	51.2
COCC/N=C\Cl	64.3
NC/C=C/OCCl	66.2
COC/C=N/CCl	85.0

C8H19N2P (±0.9 kJ/mol):

isomer	ΔH relative to the lowest isomer listed (kJ/mol)
CN(C)CN(C)/C=C/P(C)C	0.0
CN(C)CN(C)/C=C\P(C)C	17.9

C11H7F3O2 (±3 kJ/mol):

isomer	ΔH relative to the lowest isomer listed (kJ/mol)
CC(=O)c1cc2ccc(C(F)(F)F)cc2o1	0.0
CC(=O)c1ccc2cc(C(F)(F)F)oc2c1	14.5
O=C(O)C=C=Cc1ccc(C(F)(F)F)cc1	72.3
C=CC(=O)C(=O)c1ccc(C(F)(F)F)cc1	78.9
FC(F)(F)c1ccc(Oc2ccccc2)o1	102.8
C#Cc1cccc(C(=O)OCC(F)(F)F)c1	121.1
C#CCOC(=O)c1cccc(C(F)(F)F)c1	141.1
O=C(O)C1=C[C@H]1c1ccc(C(F)(F)F)cc1	169.7